Conformers (computed, gas phase, atoms numbered as in the SMILES, hydrogens last, machine-learned potential, ±0.4 kJ/mol)

OCc1ccc(C(F)(F)F)cn1:

conformer: shape | ΔE (kJ/mol)
1: H13-O1-C2-C3 1°; O1-C2-C3-C4 179°; C5-C6-C7-F8 -63°; hydrogen bond O1-H···N12 1.99 Å | 0.0
2: H13-O1-C2-C3 179°; O1-C2-C3-C4 -1°; C5-C6-C7-F8 16° | 6.0

C#C/C=C/C=C/NC(C)=O:

1: C3-C4-C5-C6 -180°; C5-C6-N7-C8 -180°; C6-N7-C8-C9 -178° | 0.0
2: C3-C4-C5-C6 -180°; C5-C6-N7-C8 180°; C6-N7-C8-C9 0° | 5.4
3: C3-C4-C5-C6 -179°; C5-C6-N7-C8 1°; C6-N7-C8-C9 177° | 7.3
4: C3-C4-C5-C6 -28°; C5-C6-N7-C8 177°; C6-N7-C8-C9 178° | 13.9
5: C3-C4-C5-C6 -180°; C5-C6-N7-C8 0°; C6-N7-C8-C9 -1° | 19.3

C#C/C=C/C=C\NC(C)=O:

1: C3-C4-C5-C6 -180°; C5-C6-N7-C8 -179°; C6-N7-C8-C9 178° | 0.0
2: C3-C4-C5-C6 -180°; C5-C6-N7-C8 180°; C6-N7-C8-C9 0° | 5.9
3: C3-C4-C5-C6 -37°; C5-C6-N7-C8 -178°; C6-N7-C8-C9 178° | 9.2
4: C3-C4-C5-C6 -35°; C5-C6-N7-C8 -179°; C6-N7-C8-C9 -5° | 16.3

C#C/C=C\C=C/NC(C)=O:

1: C3-C4-C5-C6 -179°; C5-C6-N7-C8 -180°; C6-N7-C8-C9 178° | 0.0
2: C3-C4-C5-C6 40°; C5-C6-N7-C8 174°; C6-N7-C8-C9 176° | 3.9
3: C3-C4-C5-C6 180°; C5-C6-N7-C8 180°; C6-N7-C8-C9 0° | 4.6
4: C3-C4-C5-C6 41°; C5-C6-N7-C8 177°; C6-N7-C8-C9 -4° | 12.9

C#C/C=C\C=C\NC(C)=O:

1: C3-C4-C5-C6 -180°; C5-C6-N7-C8 180°; C6-N7-C8-C9 -178° | 0.0
2: C3-C4-C5-C6 180°; C5-C6-N7-C8 -179°; C6-N7-C8-C9 0° | 6.1
3: C3-C4-C5-C6 179°; C5-C6-N7-C8 -1°; C6-N7-C8-C9 -178° | 11.0
4: C3-C4-C5-C6 0°; C5-C6-N7-C8 180°; C6-N7-C8-C9 -178° | 14.4
5: C3-C4-C5-C6 -180°; C5-C6-N7-C8 -1°; C6-N7-C8-C9 0° | 18.5

CCO[C@H]1C[C@@](N)(Br)[C@H](C(F)F)CN1:

1: C1-C2-O3-C4 -85°; C2-O3-C4-C5 162°; C5-C6-N7-H23 -176°; C6-C9-C10-F11 174°; O3 on C4 equatorial; N7 on C6 axial; Br8 on C6 equatorial; C10 on C9 equatorial | 0.0
2: C1-C2-O3-C4 179°; C2-O3-C4-C5 84°; C5-C6-N7-H23 57°; C6-C9-C10-F11 -66°; O3 on C4 equatorial; N7 on C6 axial; Br8 on C6 equatorial; C10 on C9 equatorial | 4.4
3: C1-C2-O3-C4 -89°; C2-O3-C4-C5 153°; C5-C6-N7-H23 56°; C6-C9-C10-F11 -66°; O3 on C4 equatorial; N7 on C6 axial; Br8 on C6 equatorial; C10 on C9 equatorial | 8.9
4: C1-C2-O3-C4 -173°; C2-O3-C4-C5 174°; C5-C6-N7-H23 50°; C6-C9-C10-F11 -60°; O3 on C4 axial; N7 on C6 equatorial; Br8 on C6 axial; C10 on C9 axial | 18.5
5: C1-C2-O3-C4 -169°; C2-O3-C4-C5 170°; C5-C6-N7-H23 56°; C6-C9-C10-F11 63°; O3 on C4 equatorial; N7 on C6 axial; Br8 on C6 equatorial; C10 on C9 equatorial | 21.0